Computed enthalpies of isomers of C2H4ClFO (isolated molecules, 298.15 K, from a machine-learned potential, ±0.2 kcal/mol)

isomer: ΔH relative to the lowest isomer listed (kcal/mol)
CO[C@@H](F)Cl: 3.8
OC[C@@H](F)Cl: 0.7
O[C@@H](Cl)CF: 0.0